**Computed bond dissociation enthalpies of Cc1nc(CO)co1 (gas phase, 298.15 K, ±0.02 eV)**

bond,radicals formed,bond dissociation enthalpy (eV)
C-O,[CH2]c1coc(C)n1 + [OH],3.578
C-H,Cc1nc([CH]O)co1 + [H],3.596
C-H,[CH2]c1nc(CO)co1 + [H],3.931
O-H,Cc1nc(C[O])co1 + [H],4.592
C-C,Cc1n[c]co1 + [CH2]O,4.656
C-C,[CH3] + OCc1co[c]n1,4.937
C-H,Cc1nc(CO)[c]o1 + [H],5.271